# Calculated electron affinities of radicals (isolated molecules, 298.15 K, ±0.02 eV)

radical: anion, electron affinity (eV)
N#C[CH]NCc1ccccc1: N#C[CH-]NCc1ccccc1, 1.131
NC(=O)[CH]NCC=O: NC(=O)[CH-]NCC=O, 1.336
NC(=O)[CH]NCO: NC(=O)[CH-]NCO, 1.443
N#CC[N]Cc1ccccc1: N#CC[N-]Cc1ccccc1, 1.845
NC(=O)C[N]CO: NC(=O)C[N-]CO, 1.884
NC(=O)C[N]CC=O: NC(=O)C[N-]CC=O, 1.923
NC(=O)CN[CH]C=O: NC(=O)CN[CH-]C=O, 1.973
[NH]C(=O)CNCC=O: [NH-]C(=O)CNCC=O, 3.289
[NH]C(=O)CNCO: [NH-]C(=O)CNCO, 3.389